**Calculated conformers (gas phase, atoms numbered as in the SMILES, hydrogens last, ±0.4 kJ/mol)**

**CCO[C@H]1CCC[C@H]2CCC[C@H]21**

conformer,shape,energy above the lowest (kJ/mol)
1,C1-C2-O3-C4 -172°; C2-O3-C4-C5 169°; O3 on C4 equatorial; C9 on C8 equatorial; C11 on C12 axial,0.00
2,C1-C2-O3-C4 175°; C2-O3-C4-C5 75°; O3 on C4 equatorial; C9 on C8 equatorial; C11 on C12 axial,1.82
3,C1-C2-O3-C4 85°; C2-O3-C4-C5 85°; O3 on C4 equatorial; C9 on C8 equatorial; C11 on C12 axial,6.57
4,C1-C2-O3-C4 -179°; C2-O3-C4-C5 85°,12.95
5,C1-C2-O3-C4 174°; C2-O3-C4-C5 69°,14.71

**CC(=O)N[C@H]1CCCCCC[C@H]1/C=N/OC(C)C**

conformer,shape,energy above the lowest (kJ/mol)
1,C1-C2-N4-C5 177°; C2-N4-C5-C6 78°; C11-C12-C13-N14 -137°; C13-N14-O15-C16 177°; N14-O15-C16-C17 168°,0.00
2,C1-C2-N4-C5 173°; C2-N4-C5-C6 82°; C11-C12-C13-N14 14°; C13-N14-O15-C16 -176°; N14-O15-C16-C17 -168°,0.28
3,C1-C2-N4-C5 174°; C2-N4-C5-C6 80°; C11-C12-C13-N14 18°; C13-N14-O15-C16 -173°; N14-O15-C16-C17 -168°,0.34
4,C1-C2-N4-C5 178°; C2-N4-C5-C6 77°; C11-C12-C13-N14 -136°; C13-N14-O15-C16 -180°; N14-O15-C16-C17 65°; hydrogen bond N4-H···N14 2.29 Å,6.53
5,C1-C2-N4-C5 -180°; C2-N4-C5-C6 -53°; C11-C12-C13-N14 -129°; C13-N14-O15-C16 -174°; N14-O15-C16-C17 -167°,7.54

**CC(=O)N[C@H]1CCCCCC[C@H]1/C=N\OC(C)C**

conformer,shape,energy above the lowest (kJ/mol)
1,C1-C2-N4-C5 172°; C2-N4-C5-C6 151°; C11-C12-C13-N14 -134°; C13-N14-O15-C16 165°; N14-O15-C16-C17 165°,0.00
2,C1-C2-N4-C5 176°; C2-N4-C5-C6 73°; C11-C12-C13-N14 -140°; C13-N14-O15-C16 173°; N14-O15-C16-C17 -71°; hydrogen bond N4-H···O15 2.05 Å,5.44
3,C1-C2-N4-C5 -174°; C2-N4-C5-C6 126°; C11-C12-C13-N14 -69°; C13-N14-O15-C16 178°; N14-O15-C16-C17 165°,9.63
4,C1-C2-N4-C5 -175°; C2-N4-C5-C6 97°; C11-C12-C13-N14 -72°; C13-N14-O15-C16 -178°; N14-O15-C16-C17 167°,11.19
5,C1-C2-N4-C5 173°; C2-N4-C5-C6 74°; C11-C12-C13-N14 43°; C13-N14-O15-C16 -177°; N14-O15-C16-C17 168°; hydrogen bond N4-H···O15 2.03 Å,14.15

**CC(=O)N[C@H]1CCCCCC[C@@H]1/C=N/OC(C)C**

conformer,shape,energy above the lowest (kJ/mol)
1,C1-C2-N4-C5 173°; C2-N4-C5-C6 152°; C11-C12-C13-N14 124°; C13-N14-O15-C16 -180°; N14-O15-C16-C17 70°,0.00
2,C1-C2-N4-C5 176°; C2-N4-C5-C6 151°; C11-C12-C13-N14 122°; C13-N14-O15-C16 173°; N14-O15-C16-C17 167°,0.17
3,C1-C2-N4-C5 173°; C2-N4-C5-C6 71°; C11-C12-C13-N14 132°; C13-N14-O15-C16 175°; N14-O15-C16-C17 -70°,3.33
4,C1-C2-N4-C5 -172°; C2-N4-C5-C6 -63°; C11-C12-C13-N14 -121°; C13-N14-O15-C16 175°; N14-O15-C16-C17 -73°,5.57
5,C1-C2-N4-C5 -171°; C2-N4-C5-C6 -61°; C11-C12-C13-N14 -120°; C13-N14-O15-C16 -174°; N14-O15-C16-C17 -169°,6.64

**NC(=O)[C@]1(NO)OCCC[C@H]1Cc1ccc(OC(F)(F)F)nn1**

conformer,shape,energy above the lowest (kJ/mol)
1,H24-N1-C2-O3 10°; N1-C2-C4-N5 148°; C2-C4-N5-O6 -60°; C4-N5-O6-H27 108°; C10-C11-C12-C13 -76°; C2 on C4 equatorial; N5 on C4 axial; C12 on C11 equatorial,0.00
2,H24-N1-C2-O3 169°; N1-C2-C4-N5 137°; C2-C4-N5-O6 -54°; C4-N5-O6-H27 -110°; C10-C11-C12-C13 -64°; C2 on C4 equatorial; N5 on C4 axial; C12 on C11 equatorial,3.22
3,H24-N1-C2-O3 8°; N1-C2-C4-N5 136°; C2-C4-N5-O6 157°; C4-N5-O6-H27 129°; C10-C11-C12-C13 -72°; C2 on C4 equatorial; N5 on C4 axial; C12 on C11 equatorial,3.87
4,H24-N1-C2-O3 13°; N1-C2-C4-N5 97°; C2-C4-N5-O6 -54°; C4-N5-O6-H27 -110°; C10-C11-C12-C13 -56°; C2 on C4 axial; N5 on C4 equatorial; C12 on C11 axial,5.45
5,H24-N1-C2-O3 8°; N1-C2-C4-N5 151°; C2-C4-N5-O6 -59°; C4-N5-O6-H27 102°; C10-C11-C12-C13 -69°; C2 on C4 equatorial; N5 on C4 axial; C12 on C11 equatorial,8.12

**NC(=O)[C@]1(NO)OCCC[C@@H]1Cc1ccc(OC(F)(F)F)nn1**

conformer,shape,energy above the lowest (kJ/mol)
1,H24-N1-C2-O3 6°; N1-C2-C4-N5 133°; C2-C4-N5-O6 -46°; C4-N5-O6-H27 68°; C10-C11-C12-C13 57°; C2 on C4 equatorial; N5 on C4 axial; C12 on C11 axial,0.00
2,H24-N1-C2-O3 163°; N1-C2-C4-N5 -33°; C2-C4-N5-O6 -61°; C4-N5-O6-H27 112°; C10-C11-C12-C13 168°; C2 on C4 axial; N5 on C4 equatorial; C12 on C11 equatorial; hydrogen bond N1-H···N23 2.05 Å,10.66
3,H24-N1-C2-O3 10°; N1-C2-C4-N5 122°; C2-C4-N5-O6 -54°; C4-N5-O6-H27 -108°; C10-C11-C12-C13 73°,15.33
4,H24-N1-C2-O3 -8°; N1-C2-C4-N5 119°; C2-C4-N5-O6 78°; C4-N5-O6-H27 -72°; C10-C11-C12-C13 160°; C2 on C4 equatorial; N5 on C4 axial; C12 on C11 axial; hydrogen bond O6-H···O3 2.05 Å,16.01
5,H24-N1-C2-O3 9°; N1-C2-C4-N5 139°; C2-C4-N5-O6 -169°; C4-N5-O6-H27 -125°; C10-C11-C12-C13 72°,22.32